**Computed electron affinities of radicals (gas phase, 298.15 K, ±1.7 kJ/mol)**

radical	anion	electron affinity (kJ/mol)
C=C[CH]C#N	C=C[CH-]C#N	163.8